Interaction energies (computed, gas phase, molecules kept rigid in the shapes that they have in contact, zero with the same shapes far apart, ±0.1 kcal/mol)

**NC(N)=[NH2+] and FC(F)F, H···F**

distance (Å),energy (kcal/mol)
1.66,-3.8
1.86,-7.7
2.06,-8.5
2.26,-8.1
2.46,-7.3
2.76,-6.1
3.06,-5.0
3.56,-3.8
4.06,-3.0
5.06,-2.1
6.06,-1.5
8.06,-0.9

**NCCC=S and C#N, N···H**

distance (Å),energy (kcal/mol)
1.69,-3.4
1.89,-6.2
2.09,-6.8
2.29,-6.5
2.49,-5.8
2.79,-4.6
3.09,-3.5
3.59,-2.3
4.09,-1.5
5.09,-0.7
6.09,-0.4
8.09,-0.2

**OC/C=C/Cl and CS, H···S**

distance (Å),energy (kcal/mol)
2.07,-3.0
2.27,-5.4
2.47,-6.0
2.67,-5.7
2.87,-5.0
3.17,-3.9
3.47,-3.0
3.97,-1.9
4.47,-1.2
5.47,-0.6
6.47,-0.3
8.47,-0.1